Heats of reaction (calculated, isolated molecules, 298.15 K, ±3 kJ/mol):

reaction	type	ΔH (kJ/mol)	Gibbs energy of reaction (kJ/mol)
C=CN1CC(C=O)CC1=O + O (water) ⇌ O=CC1CC(=O)N(CCO)C1	addition of water to the C=C bond	-24.8	22.5
C=CN1CC(C=O)CC1=O + Cl (hydrogen chloride) ⇌ CC(Cl)N1CC(C=O)CC1=O	addition of hydrogen chloride to the C=C bond	-59.3	-14.7
C=CN1CC(C=O)CC1=O + ClCl (chlorine) ⇌ C=CN1C(=O)CC(C=O)C1Cl + Cl (hydrogen chloride)	chlorination of a saturated carbon	-129.4	-126.4
C=CN1CC(C=O)CC1=O + [H][H] (hydrogen) ⇌ CCN1CC(C=O)CC1=O	hydrogenation of the C=C bond	-111.0	-76.7
C=CN1CC(C=O)CC1=O + OO (hydrogen peroxide) ⇌ C=CN1CC(C(=O)O)CC1=O + O (water)	oxidation of the C(=O)-H group with hydrogen peroxide	-369.7	-363.8
C=CN1CC(C=O)CC1=O + BrBr (bromine) ⇌ O=CC1CC(=O)N(C(Br)CBr)C1	addition of bromine to the C=C bond	-108.8	-60.9
C=CN1CC(C=O)CC1=O + [H][H] (hydrogen) ⇌ C=CN1CC(CO)CC1=O	hydrogenation of the C=O bond	-78.8	-42.0
C=CN1CC(C=O)CC1=O + ClCl (chlorine) ⇌ C=CN1CC(C=O)C(Cl)C1=O + Cl (hydrogen chloride)	chlorination of a saturated carbon	-107.7	-105.0
O=[N+]([O-])c1cnccc1O + 3 [H][H] (hydrogen) ⇌ Nc1cnccc1O + 2 O (water)	reduction of the nitro group with hydrogen	-450.2	-440.9
O=[N+]([O-])c1cnccc1O + O[N+](=O)[O-] (nitric acid) ⇌ O=[N+]([O-])c1nccc(O)c1[N+](=O)[O-] + O (water)	nitration of the aromatic ring with nitric acid	-79.2	-72.9
O=[N+]([O-])c1cnccc1O + O[N+](=O)[O-] (nitric acid) ⇌ O=[N+]([O-])c1cc(O)c([N+](=O)[O-])cn1 + O (water)	nitration of the aromatic ring with nitric acid	-106.2	-100.9
O=[N+]([O-])c1cnccc1O + ClCl (chlorine) ⇌ O=[N+]([O-])c1cnc(Cl)cc1O + Cl (hydrogen chloride)	chlorination of the aromatic ring	-123.9	-121.9
O=[N+]([O-])c1cnccc1O + ClCl (chlorine) ⇌ O=[N+]([O-])c1cncc(Cl)c1O + Cl (hydrogen chloride)	chlorination of the aromatic ring	-106.5	-104.5